Calculated reaction thermochemistry (gas phase, 298.15 K, ±3 kJ/mol):

{"reaction": "O=[N+]([O-])c1cc(CP)ccc1F + O → Fc1ccc(CP)cc1 + O[N+](=O)[O-]", "type": "reverse of the nitration of the aromatic ring with nitric acid", "delta_h_kj_per_mol": 98}
{"reaction": "Fc1ccc(C(P)Cl)cc1 + Cl → Fc1ccc(CP)cc1 + ClCl", "type": "reverse of the chlorination of a saturated carbon", "delta_h_kj_per_mol": 113}
{"reaction": "CC1CCC(=O)C(C2CC2)C1 + CN → NCC1CCC(=O)C(C2CC2)C1 + C", "type": "reverse of the exchange of groups with methane", "delta_h_kj_per_mol": -18}
{"reaction": "CC(C)C1CC(CN)CCC1=O → NCC1CCC(=O)C(C2CC2)C1 + [H][H]", "type": "reverse of the opening of the three-membered ring with hydrogen", "delta_h_kj_per_mol": 154}
{"reaction": "C=C(C#N)Oc1ccccc1 + O → CC(O)(C#N)Oc1ccccc1", "type": "reverse of the loss of water", "delta_h_kj_per_mol": -64}
{"reaction": "CC + N#CC(O)Oc1ccccc1 → CC(O)(C#N)Oc1ccccc1 + C", "type": "reverse of the exchange of groups with methane", "delta_h_kj_per_mol": -37}
{"reaction": "N#Cc1ccc(F)c([N+](=O)[O-])c1 + O → N#Cc1ccc(F)cc1 + O[N+](=O)[O-]", "type": "reverse of the nitration of the aromatic ring with nitric acid", "delta_h_kj_per_mol": 85}
{"reaction": "N#Cc1ccc(F)cc1[N+](=O)[O-] + O → N#Cc1ccc(F)cc1 + O[N+](=O)[O-]", "type": "reverse of the nitration of the aromatic ring with nitric acid", "delta_h_kj_per_mol": 92}